Bonds broken and formed (computed, gas phase, 298.15 K, bond dissociation enthalpies in kcal/mol, machine-learned potential, ±0.6 kcal/mol)

C[Si](C)(C)NC(=O)NCl + chloromethane (CCl) → CNC(=O)N[Si](C)(C)C + chlorine (ClCl); broken N-Cl in C[Si](C)(C)NC(=O)NCl 62.8, C-Cl in chloromethane (CCl) 83.6; formed N-C in CNC(=O)N[Si](C)(C)C 90.0, Cl-Cl in chlorine (ClCl) 57.8; ΔH 146.4 - 147.8 = -1.4 kcal/mol

Cc1ccc(NC(=O)NCN)cc1 + hydrogen chloride (Cl) → Cc1ccc(NC(=O)NCN)cc1Cl + hydrogen ([H][H]); broken C-H in Cc1ccc(NC(=O)NCN)cc1 112.2, Cl-H in hydrogen chloride (Cl) 103.0; formed C-Cl in Cc1ccc(NC(=O)NCN)cc1Cl 97.5, H-H in hydrogen ([H][H]) 104.1; ΔH 215.2 - 201.6 = 13.6 kcal/mol